Conformers of CCN(C(=O)N[C@H]1CCC[C@@H]1CCO)c1ccnc(Cl)n1, computed (isolated molecules, atoms numbered as in the SMILES, hydrogens last, from a machine-learned potential, ±0.4 kJ/mol):

| conformer | shape | relative energy (kJ/mol) |
| --- | --- | --- |
| 1 | C1-C2-N3-C4 -89°; C2-N3-C4-O5 3°; N3-C4-N6-C7 180°; C4-N6-C7-C8 143°; C10-C11-C12-C13 63°; hydrogen bond N6-H···N21 1.84 Å | 0.0 |
| 2 | C1-C2-N3-C4 89°; C2-N3-C4-O5 -6°; N3-C4-N6-C7 176°; C4-N6-C7-C8 80°; C10-C11-C12-C13 77°; hydrogen bond N6-H···N21 1.84 Å | 1.6 |
| 3 | C1-C2-N3-C4 -88°; C2-N3-C4-O5 1°; N3-C4-N6-C7 179°; C4-N6-C7-C8 -61°; C10-C11-C12-C13 -174°; hydrogen bond N6-H···N21 1.82 Å | 3.5 |
| 4 | C1-C2-N3-C4 -88°; C2-N3-C4-O5 4°; N3-C4-N6-C7 -174°; C4-N6-C7-C8 -59°; C10-C11-C12-C13 178°; hydrogen bond N6-H···N21 1.83 Å | 5.0 |
| 5 | C1-C2-N3-C4 -81°; C2-N3-C4-O5 -25°; N3-C4-N6-C7 -179°; C4-N6-C7-C8 170°; C10-C11-C12-C13 178°; hydrogen bond O14-H···O5 1.95 Å | 7.6 |